Enthalpies of isomers of C12H18N2OS, calculated (gas phase, 298.15 K, ±0.3 kcal/mol):

isomer: ΔH relative to the lowest isomer listed (kcal/mol)
CO[C@H]1CCS[C@@H]1CCCc1cnccn1: 0.0
CO[C@H]1CCS[C@H]1CCCc1cnccn1: 1.4